# Computed binding of pairs of molecules (gas phase, best geometry found, against the relaxed molecules far apart, machine-learned potential, ±0.4 kJ/mol)

| pair | interaction energy (kJ/mol) | closest contact |
| --- | --- | --- |
| O=CCB(O)O with ClC(Cl)Cl | -21.4 | O···H 2.14 Å |
| CC(=O)O with ClCl | -17.3 | H···Cl 2.53 Å |
| N#CC[SiH3] with CSC | -23.5 | H···H 2.63 Å |
| O=[N+]([O-])[C@@H](O)S with Oc1ccccc1 | -46.3 | H···O 1.86 Å |
| C=CSC with Clc1ccccc1 | -19.5 | H···C 2.86 Å |
| CC#CC(N)=O with F | -55.7 | O···H 1.61 Å |
| F[C@@H]1CCCO1 with NC=O | -34.9 | O···H 1.94 Å |
| C[N+](=O)[O-] with OO | -30.9 | O···H 1.90 Å |
| FCCCF with CCO | -18.6 | F···H 2.05 Å |
| C/[N+]([O-])=C/CF with c1ccsc1 | -21.8 | O···H 2.53 Å |
| CP(C)[C@@H](O)Cl with C#C | -18.6 | H···C 2.34 Å |
| C=CC1CCC1 with N#Cc1ccccc1 | -17.2 | H···H 2.54 Å |